# Computed reaction energies (isolated molecules, 298.15 K, machine-learned potential, ±3 kJ/mol)

reaction	type	reaction enthalpy (kJ/mol)	ΔG (kJ/mol)	log10 K
CSC1COC(F)C1 + chlorine, ClCl ⇌ CSC1(Cl)COC(F)C1 + hydrogen chloride, Cl	chlorination of a saturated carbon	-120.9	-116.0	20.3
CSC1COC(F)C1 + chlorine, ClCl ⇌ CSC1CC(F)OC1Cl + hydrogen chloride, Cl	chlorination of a saturated carbon	-132.2	-128.3	22.5
CSC1COC(F)C1 + hydrogen peroxide, OO ⇌ CS(=O)C1COC(F)C1 + water, O	oxidation of the sulfur atom with hydrogen peroxide	-221.1	-213.7	37.4
CSC1COC(N)C1 + hydrogen peroxide, OO ⇌ CS(=O)C1COC(N)C1 + water, O	oxidation of the sulfur atom with hydrogen peroxide	-218.1	-212.0	37.1
CSC1COC(N)C1 + chlorine, ClCl ⇌ CSC1COC(N)(Cl)C1 + hydrogen chloride, Cl	chlorination of a saturated carbon	-147.4	-145.0	25.4
CSC1COC(N)C1 + chlorine, ClCl ⇌ CSC1(Cl)COC(N)C1 + hydrogen chloride, Cl	chlorination of a saturated carbon	-127.4	-124.4	21.8
CSC1COC(NC(C)=O)C1 + chlorine, ClCl ⇌ CC(=O)NC1CC(SCCl)CO1 + hydrogen chloride, Cl	chlorination of a saturated carbon	-115.2	-111.9	19.6
CSC1COC(NC(C)=O)C1 + water, O ⇌ acetic acid, CC(=O)O + CSC1COC(N)C1	hydrolysis of the C(=O)-N bond	10.0	4.6	-0.8
CSC1COC(NC(C)=O)C1 + hydrogen peroxide, OO ⇌ CC(=O)NC1CC(S(C)=O)CO1 + water, O	oxidation of the sulfur atom with hydrogen peroxide	-217.9	-209.3	36.7
CSC1COC(NC(C)=O)C1 + chlorine, ClCl ⇌ CSC1(Cl)COC(NC(C)=O)C1 + hydrogen chloride, Cl	chlorination of a saturated carbon	-126.2	-121.9	21.4
CSC1COC(NC(C)=O)C1 + methane, C ⇌ ethane, CC + CSC1COC(NC=O)C1	exchange of groups with methane	39.9	40.6	-7.1
CSC1COC(OC(C)=O)C1 + methane, C ⇌ ethane, CC + CSC1COC(OC=O)C1	exchange of groups with methane	42.6	41.6	-7.3
CSC1COC(OC(C)=O)C1 + chlorine, ClCl ⇌ CSC1(Cl)COC(OC(C)=O)C1 + hydrogen chloride, Cl	chlorination of a saturated carbon	-120.9	-114.6	20.1
CSC1COC(OC(C)=O)C1 + chlorine, ClCl ⇌ CSC1COC(Cl)(OC(C)=O)C1 + hydrogen chloride, Cl	chlorination of a saturated carbon	-121.4	-114.2	20.0
CSC1COC(OC(C)=O)C1 + hydrogen peroxide, OO ⇌ CC(=O)OC1CC(S(C)=O)CO1 + water, O	oxidation of the sulfur atom with hydrogen peroxide	-220.1	-212.4	37.2
CSC1COC(OC(C)=O)C1 + water, O ⇌ acetic acid, CC(=O)O + CSC1COC(O)C1	hydrolysis of the C(=O)-O bond	2.5	-3.5	0.6